Computed positions (Å) and forces (eV/Å, ±0.009), distorted molecules. Atoms in the order of the SMILES, hydrogens last

C/N=C/OC(C)=O

Energy above the relaxed shape: 2.995 eV

atom x y z Fx Fy Fz
C1 -0.673 -1.516 -2.496 -0.939 -1.529 -4.871
N2 -0.588 -1.749 -1.188 3.146 8.592 7.987
C3 -0.142 -0.282 -0.635 -1.678 -6.263 -0.332
O4 0.048 -0.134 0.718 -0.251 -0.589 -0.904
C5 0.410 1.106 1.166 0.076 0.270 0.105
C6 0.580 1.080 2.651 -0.008 -0.050 0.000
O7 0.561 2.056 0.450 -0.033 -0.119 -0.060
H8 -1.694 -1.836 -2.693 -0.253 -0.065 -1.098
H9 -0.008 -2.285 -2.882 -0.051 -0.114 -1.122
H10 -0.484 -0.580 -3.031 0.137 0.234 0.665
H11 0.032 0.620 -1.217 -0.144 -0.375 -0.363
H12 0.880 2.062 2.997 -0.008 -0.008 -0.014
H13 -0.356 0.781 3.117 0.013 0.008 -0.001
H14 1.331 0.338 2.915 -0.006 0.009 0.007

OCC(CO)CF

Energy above the relaxed shape: 0.208 eV

atom x y z Fx Fy Fz
O1 -0.597 1.727 -0.167 0.048 0.042 -0.045
C2 0.679 1.103 -0.332 -0.040 0.036 0.035
C3 0.527 -0.381 -0.052 0.079 -0.040 0.036
C4 -0.032 -0.654 1.342 -0.529 0.738 -0.182
O5 -1.422 -0.296 1.435 1.122 -5.438 1.942
C6 -0.312 -1.068 -1.107 -0.026 0.002 -0.046
F7 0.324 -0.961 -2.343 -0.001 -0.006 0.030
H8 -0.529 2.644 -0.434 0.010 -0.004 -0.005
H9 1.046 1.252 -1.348 0.010 -0.008 -0.013
H10 1.399 1.532 0.370 -0.005 -0.004 -0.012
H11 1.532 -0.812 -0.095 0.006 -0.007 -0.011
H12 0.552 -0.089 2.078 -0.017 -0.050 -0.014
H13 0.077 -1.712 1.580 -0.329 0.056 0.020
H14 -1.534 0.531 1.137 -0.345 4.685 -1.739
H15 -0.426 -2.129 -0.886 0.005 -0.008 0.003
H16 -1.294 -0.612 -1.201 0.010 0.005 0.004

NC/C=C\C=C\[C@@H]1CO1

Energy above the relaxed shape: 0.266 eV

atom x y z Fx Fy Fz
N1 -2.245 -2.118 -2.182 0.035 -0.064 -0.092
C2 -1.821 -0.724 -2.024 -1.002 0.200 0.584
C3 -2.253 -0.123 -0.675 6.454 0.084 -0.666
C4 -1.310 0.322 0.239 -1.820 -0.399 -0.705
C5 0.138 0.351 0.132 -0.235 -0.130 -0.246
C6 0.932 0.832 1.100 -0.035 0.031 0.049
C7 2.397 0.848 1.000 -0.010 -0.008 -0.007
C8 3.242 0.809 2.197 -0.030 0.008 0.005
O9 3.049 2.031 1.489 0.009 -0.004 0.003
H10 -3.255 -2.181 -2.136 0.027 -0.005 -0.009
H11 -1.892 -2.669 -1.410 -0.002 0.010 0.004
H12 -0.750 -0.677 -2.207 -0.047 0.107 0.258
H13 -2.297 -0.147 -2.818 0.040 -0.037 -0.084
H14 -3.229 -0.085 -0.465 -3.551 0.155 0.798
H15 -1.718 0.707 1.167 0.119 0.056 0.118
H16 0.600 -0.039 -0.768 0.011 0.005 0.003
H17 0.504 1.247 2.006 0.005 -0.005 0.000
H18 2.814 0.467 0.074 0.008 0.001 -0.007
H19 4.236 0.389 2.129 0.021 -0.002 0.000
H20 2.769 0.767 3.170 0.002 -0.003 -0.005

C=CS(=O)(=O)CCc1ccc(C)cc1

Energy above the relaxed shape: 1.355 eV

atom x y z Fx Fy Fz
C1 2.848 0.675 1.485 6.708 -1.392 4.895
C2 1.837 1.097 0.953 -7.869 -2.288 -9.636
S3 0.837 2.422 1.207 -0.165 1.792 1.269
O4 0.559 3.140 -0.005 0.141 -0.451 0.098
O5 1.503 3.071 2.299 -0.258 0.746 0.392
C6 -0.709 1.801 1.848 0.000 -0.189 -0.173
C7 -1.719 1.398 0.777 -0.025 -0.023 0.014
C8 -1.278 0.224 -0.054 -0.008 -0.011 -0.019
C9 -0.909 0.389 -1.386 0.001 0.010 0.020
C10 -0.439 -0.688 -2.132 0.001 -0.011 -0.025
C11 -0.326 -1.958 -1.569 0.011 0.016 0.025
C12 0.160 -3.126 -2.379 -0.031 -0.021 -0.015
C13 -0.701 -2.120 -0.234 0.006 0.008 -0.010
C14 -1.172 -1.047 0.510 -0.003 -0.006 0.001
H15 3.139 1.273 2.338 0.655 -0.201 0.379
H16 3.458 -0.174 1.210 -0.288 0.073 -0.159
H17 1.419 0.450 -0.091 1.047 1.902 2.950
H18 -1.078 2.637 2.445 0.079 0.032 -0.030
H19 -0.457 0.984 2.523 -0.003 -0.001 0.000
H20 -1.905 2.256 0.135 -0.002 0.006 -0.003
H21 -2.654 1.160 1.288 -0.009 0.002 -0.001
H22 -0.962 1.373 -1.832 0.000 0.005 -0.004
H23 -0.149 -0.536 -3.164 -0.004 0.000 0.016
H24 0.780 -2.797 -3.211 0.003 0.004 0.003
H25 0.743 -3.812 -1.768 0.006 -0.002 0.000
H26 -0.680 -3.685 -2.792 0.015 0.007 0.005
H27 -0.619 -3.097 0.226 -0.007 0.000 -0.001
H28 -1.455 -1.200 1.545 -0.001 -0.006 0.008

COC(CO)(OC)C(F)F

Energy above the relaxed shape: 0.296 eV

atom x y z Fx Fy Fz
C1 -0.864 2.075 -0.541 -0.597 -0.317 0.335
O2 -1.148 0.698 -0.112 0.641 1.462 -0.706
C3 -0.044 -0.183 -0.221 -0.903 0.984 1.316
C4 -0.693 -1.488 0.206 1.916 -0.839 -1.446
O5 0.281 -2.462 0.541 -0.568 -0.144 1.110
O6 1.036 0.245 0.573 -0.350 -0.447 -0.125
C7 0.786 0.202 1.993 0.223 -0.559 -0.816
C8 0.539 -0.215 -1.611 -0.866 2.214 -1.064
F9 1.331 -1.243 -1.757 0.900 -1.925 -0.401
F10 -0.470 -0.278 -2.574 0.901 -0.169 0.941
H11 -1.717 2.702 -0.186 0.719 -0.655 -0.289
H12 -0.788 2.144 -1.634 -0.188 -0.127 0.231
H13 0.074 2.447 -0.112 -0.256 -0.209 0.092
H14 -1.265 -1.834 -0.640 -0.565 -0.055 -0.224
H15 -1.324 -1.322 1.033 -0.560 0.113 0.929
H16 0.879 -2.612 -0.178 0.165 0.098 -0.534
H17 1.674 0.656 2.403 0.063 -0.047 0.375
H18 -0.086 0.796 2.215 -0.288 0.144 0.221
H19 0.658 -0.845 2.321 0.148 0.594 -0.051
H20 1.155 0.675 -1.823 -0.535 -0.116 0.106

C=CO[C@@H](C)/C=C\OC(F)(F)F

Energy above the relaxed shape: 1.272 eV

atom x y z Fx Fy Fz
C1 -1.295 1.382 -1.563 0.685 0.077 0.729
C2 -0.869 2.320 -0.716 1.779 0.306 2.149
O3 0.272 2.198 0.440 -5.965 3.341 -4.914
C4 0.712 0.948 0.408 2.080 -2.143 1.473
C5 1.965 1.204 1.221 1.139 -1.410 0.345
C6 -0.215 0.006 1.115 -0.024 -0.285 -0.074
C7 -0.499 -1.230 0.732 -0.089 -0.006 0.169
O8 0.069 -1.744 -0.428 0.032 -0.065 -0.113
C9 -0.317 -2.991 -0.761 0.039 0.066 0.055
F10 0.309 -3.327 -1.870 0.006 -0.006 -0.032
F11 -0.018 -3.880 0.186 0.001 -0.019 0.006
F12 -1.631 -3.071 -0.969 -0.042 -0.009 -0.017
H13 -0.926 0.370 -1.576 0.011 -0.061 -0.010
H14 -2.054 1.655 -2.279 -0.010 0.095 0.015
H15 -1.271 3.322 -0.730 0.287 0.031 0.324
H16 0.978 0.553 -0.574 -0.048 0.156 -0.161
H17 1.702 1.607 2.198 -0.063 -0.033 -0.054
H18 2.514 0.274 1.360 0.241 -0.013 0.162
H19 2.602 1.920 0.706 -0.079 -0.042 -0.035
H20 -0.679 0.364 2.024 0.010 0.027 0.003
H21 -1.158 -1.897 1.267 0.008 -0.010 -0.020

CC(=O)OC(=N)Cc1ccccc1

Energy above the relaxed shape: 0.656 eV

atom x y z Fx Fy Fz
C1 2.003 -2.012 0.762 -0.361 0.271 -2.400
C2 1.083 -1.868 -0.418 -3.009 -1.706 -1.419
O3 0.118 -2.614 -0.715 2.884 1.952 1.142
O4 1.382 -0.785 -1.192 0.537 -0.317 1.091
C5 0.469 -0.277 -2.114 0.409 -0.969 0.566
N6 0.879 0.000 -3.250 -0.351 0.836 -1.367
C7 -0.914 -0.064 -1.651 -0.361 -0.794 0.928
C8 -0.973 0.546 -0.286 0.878 2.522 -0.249
C9 -0.504 1.897 -0.178 -0.769 -0.724 3.187
C10 -0.520 2.520 1.147 0.091 -0.986 -4.074
C11 -1.018 1.800 2.185 0.667 1.949 2.939
C12 -1.433 0.517 2.081 -0.893 -1.838 0.606
C13 -1.428 -0.095 0.852 -0.388 -1.976 -0.850
H14 1.870 -2.937 1.194 -0.366 -1.924 0.877
H15 1.751 -1.259 1.426 -0.319 1.542 1.386
H16 3.009 -1.903 0.436 0.855 0.249 -0.190
H17 1.850 -0.221 -3.386 0.443 -0.214 0.058
H18 -1.369 0.576 -2.360 -0.536 0.526 -0.727
H19 -1.433 -1.019 -1.626 -0.009 -0.079 -0.204
H20 -0.140 2.440 -1.018 0.194 0.218 -0.554
H21 -0.179 3.532 1.215 0.106 0.332 0.323
H22 -0.982 2.287 3.187 -0.228 -0.481 -0.781
H23 -1.786 -0.068 2.949 0.244 0.603 -0.489
H24 -1.765 -1.155 0.740 0.282 1.010 0.203

O=C(O)C[C@H]1CC[C@H](c2ccccc2)CC1

Energy above the relaxed shape: 0.670 eV

atom x y z Fx Fy Fz
O1 -0.470 -4.475 1.116 -1.582 0.017 -0.093
C2 0.700 -4.319 1.170 2.271 -0.030 -0.040
O3 1.509 -5.206 1.836 1.677 2.720 -1.435
C4 1.530 -3.231 0.487 -1.925 -0.199 0.725
C5 0.694 -2.042 0.081 -1.010 1.232 -0.520
C6 0.176 -1.236 1.301 -0.853 -1.173 0.172
C7 -0.648 -0.007 0.929 0.917 -1.029 -2.480
C8 0.216 0.929 0.017 -1.316 -0.132 0.044
C9 -0.574 2.170 -0.355 -0.556 -1.223 -0.326
C10 -0.186 3.384 0.109 1.412 2.960 0.263
C11 -0.854 4.589 -0.285 -0.872 -3.294 -0.088
C12 -2.018 4.434 -1.037 0.037 2.068 -0.464
C13 -2.455 3.204 -1.532 1.393 0.221 1.417
C14 -1.738 2.084 -1.161 0.513 -0.050 0.360
C15 0.697 0.178 -1.226 0.856 -0.607 2.172
C16 1.493 -1.063 -0.808 0.763 -0.251 0.133
H17 0.943 -5.836 2.170 -1.943 -2.358 1.264
H18 1.969 -3.684 -0.355 0.590 -0.666 -1.218
H19 2.320 -2.956 1.129 0.941 0.368 0.846
H20 -0.215 -2.392 -0.489 0.861 0.210 0.458
H21 -0.434 -1.924 1.927 0.280 0.419 -0.270
H22 1.010 -0.934 1.908 0.626 0.174 0.319
H23 -1.531 -0.359 0.353 0.332 0.348 0.296
H24 -0.980 0.523 1.768 -0.486 0.727 1.305
H25 1.077 1.236 0.608 0.194 0.097 0.021
H26 0.760 3.519 0.699 -1.029 -0.440 -0.491
H27 -0.526 5.520 0.051 0.398 1.256 0.394
H28 -2.542 5.379 -1.300 0.190 -0.920 0.076
H29 -3.320 3.133 -2.115 -1.060 -0.096 -0.728
H30 -2.080 1.115 -1.456 -0.093 -0.439 -0.286
H31 -0.112 -0.101 -1.823 -1.507 -0.572 -0.882
H32 1.301 0.795 -1.830 0.845 0.910 -0.638
H33 1.848 -1.563 -1.721 -0.010 -0.048 0.273
H34 2.417 -0.754 -0.230 -0.856 -0.200 -0.579